Relaxed molecules, calculated positions (Å). Atoms in the order of the SMILES, hydrogens last

## C=CCCC[C@@H](Br)S(C)(=O)=O

C1: at (3.620, -2.790, -0.210)
C2: at (3.000, -1.902, 0.563)
C3: at (2.283, -0.692, 0.055)
C4: at (0.797, -0.712, 0.411)
C5: at (0.088, 0.537, -0.093)
C6: at (-1.398, 0.537, 0.219)
Br7: at (-1.739, 0.694, 2.120)
S8: at (-2.181, 1.889, -0.678)
C9: at (-3.879, 1.829, -0.208)
O10: at (-2.090, 1.511, -2.059)
O11: at (-1.620, 3.126, -0.231)
H12: at (3.651, -2.671, -1.286)
H13: at (4.117, -3.654, 0.207)
H14: at (2.988, -2.053, 1.638)
H15: at (2.403, -0.624, -1.028)
H16: at (2.732, 0.208, 0.484)
H17: at (0.683, -0.791, 1.494)
H18: at (0.334, -1.601, -0.024)
H19: at (0.535, 1.436, 0.332)
H20: at (0.187, 0.602, -1.180)
H21: at (-1.887, -0.378, -0.109)
H22: at (-3.981, 2.096, 0.838)
H23: at (-4.367, 2.565, -0.845)
H24: at (-4.273, 0.837, -0.412)

## CC(=O)O[C@@H](O)COc1ccccc1

C1: at (-2.309, 3.049, 2.232)
C2: at (-1.165, 2.166, 2.619)
O3: at (-0.462, 2.317, 3.592)
O4: at (-1.010, 1.150, 1.756)
C5: at (0.107, 0.293, 2.051)
O6: at (-0.089, -0.409, 3.227)
C7: at (0.195, -0.706, 0.929)
O8: at (0.584, 0.000, -0.226)
C9: at (0.748, -0.720, -1.371)
C10: at (1.160, 0.010, -2.486)
C11: at (1.361, -0.633, -3.696)
C12: at (1.152, -2.008, -3.809)
C13: at (0.740, -2.724, -2.697)
C14: at (0.534, -2.091, -1.470)
H15: at (-2.348, 3.903, 2.898)
H16: at (-3.235, 2.480, 2.302)
H17: at (-2.196, 3.371, 1.200)
H18: at (0.995, 0.923, 2.091)
H19: at (-0.023, 0.236, 3.939)
H20: at (-0.779, -1.184, 0.796)
H21: at (0.935, -1.463, 1.199)
H22: at (1.320, 1.074, -2.380)
H23: at (1.684, -0.061, -4.554)
H24: at (1.312, -2.508, -4.752)
H25: at (0.575, -3.790, -2.770)
H26: at (0.213, -2.671, -0.619)

## Nc1ccc(/C=C/c2cccc(Br)c2)cc1

N1: at (-3.153, 0.563, -4.652)
C2: at (-2.300, 0.481, -3.552)
C3: at (-2.581, -0.399, -2.500)
C4: at (-1.770, -0.444, -1.381)
C5: at (-0.648, 0.386, -1.260)
C6: at (0.245, 0.373, -0.104)
C7: at (0.196, -0.482, 0.932)
C8: at (1.098, -0.484, 2.085)
C9: at (1.080, -1.577, 2.956)
C10: at (1.925, -1.633, 4.056)
C11: at (2.808, -0.594, 4.320)
C12: at (2.817, 0.497, 3.457)
Br13: at (3.997, 1.932, 3.808)
C14: at (1.981, 0.569, 2.357)
C15: at (-0.387, 1.268, -2.312)
C16: at (-1.192, 1.320, -3.440)
H17: at (-2.724, 0.927, -5.486)
H18: at (-3.673, -0.277, -4.840)
H19: at (-3.447, -1.045, -2.565)
H20: at (-2.024, -1.131, -0.585)
H21: at (1.023, 1.129, -0.123)
H22: at (-0.552, -1.265, 0.939)
H23: at (0.396, -2.393, 2.760)
H24: at (1.897, -2.490, 4.716)
H25: at (3.469, -0.622, 5.173)
H26: at (2.010, 1.445, 1.727)
H27: at (0.470, 1.927, -2.246)
H28: at (-0.964, 2.016, -4.236)

## C=CCCOC(=O)OCc1ccc(N)cc1

C1: at (-1.471, -0.547, -1.172)
C2: at (-2.262, 0.365, -0.610)
C3: at (-3.430, 0.025, 0.262)
C4: at (-3.193, 0.400, 1.719)
O5: at (-2.057, -0.318, 2.223)
C6: at (-0.891, 0.322, 2.130)
O7: at (-0.736, 1.483, 1.848)
O8: at (0.074, -0.544, 2.430)
C9: at (1.413, -0.041, 2.207)
C10: at (1.769, -0.074, 0.754)
C11: at (1.790, 1.088, -0.014)
C12: at (2.093, 1.044, -1.367)
C13: at (2.370, -0.175, -1.991)
N14: at (2.726, -0.219, -3.340)
C15: at (2.347, -1.343, -1.225)
C16: at (2.053, -1.287, 0.127)
H17: at (-1.662, -1.605, -1.043)
H18: at (-0.605, -0.263, -1.754)
H19: at (-2.031, 1.418, -0.731)
H20: at (-4.327, 0.554, -0.069)
H21: at (-3.634, -1.045, 0.203)
H22: at (-3.022, 1.467, 1.838)
H23: at (-4.027, 0.088, 2.340)
H24: at (1.485, 0.966, 2.610)
H25: at (2.037, -0.716, 2.785)
H26: at (1.549, 2.033, 0.451)
H27: at (2.111, 1.957, -1.948)
H28: at (2.386, 0.554, -3.886)
H29: at (2.541, -1.099, -3.790)
H30: at (2.569, -2.294, -1.695)
H31: at (2.034, -2.202, 0.705)

## COCC(=O)SC

C1: at (-1.826, 1.523, -0.104)
O2: at (-1.378, 0.801, 1.030)
C3: at (0.002, 0.925, 1.227)
C4: at (0.824, -0.060, 0.408)
O5: at (2.016, 0.062, 0.261)
S6: at (-0.113, -1.410, -0.243)
C7: at (1.248, -2.269, -1.047)
H8: at (-1.320, 1.191, -1.013)
H9: at (-2.890, 1.333, -0.200)
H10: at (-1.658, 2.593, 0.034)
H11: at (0.366, 1.931, 0.997)
H12: at (0.211, 0.716, 2.276)
H13: at (1.673, -1.648, -1.831)
H14: at (2.017, -2.514, -0.322)
H15: at (0.830, -3.176, -1.475)

## C=C(C)C1=C[C@@H]1CO

C1: at (-0.269, -1.333, -1.485)
C2: at (-0.929, -0.370, -0.826)
C3: at (-2.184, 0.271, -1.338)
C4: at (-0.439, 0.082, 0.453)
C5: at (-0.572, 0.793, 1.535)
C6: at (0.671, -0.060, 1.457)
C7: at (2.014, 0.569, 1.189)
O8: at (2.831, -0.228, 0.339)
H9: at (-0.621, -1.704, -2.437)
H10: at (0.619, -1.782, -1.060)
H11: at (-2.470, -0.143, -2.303)
H12: at (-2.047, 1.347, -1.444)
H13: at (-3.003, 0.118, -0.635)
H14: at (-1.138, 1.476, 2.140)
H15: at (0.716, -0.974, 2.044)
H16: at (1.864, 1.566, 0.762)
H17: at (2.580, 0.677, 2.113)
H18: at (2.374, -0.305, -0.503)